# Enthalpies of homolysis (computed, gas phase, 298.15 K, machine-learned potential, ±0.5 kcal/mol)

## C=CCC(=C)O

bond: radicals formed | enthalpy of homolysis (kcal/mol)
C-H: C=C[CH]C(=C)O + hydrogen atom, [H] | 77.7
O-H: C=CCC(=C)[O] + hydrogen atom, [H] | 85.2
C-C: allyl radical, [CH2]C=C + C=[C]O | 87.0
C-C: vinyl radical, [CH]=C + [CH2]C(=C)O | 88.2
C-H: C=[C]CC(=C)O + hydrogen atom, [H] | 108.4
C-O: C=[C]CC=C + hydroxyl radical, [OH] | 109.8
C-H: [CH]=CCC(=C)O + hydrogen atom, [H] | 111.4
C-H: [CH]=C(O)CC=C + hydrogen atom, [H] | 113.5

## C=CCCC(=C)O

C-C: allyl radical, [CH2]C=C + [CH2]C(=C)O | 62.8
O-H: C=CCCC(=C)[O] + hydrogen atom, [H] | 85.0
C-H: C=C[CH]CC(=C)O + hydrogen atom, [H] | 85.9
C-H: C=CC[CH]C(=C)O + hydrogen atom, [H] | 88.7
C-C: vinyl radical, [CH]=C + [CH2]CC(=C)O | 100.7
C-C: [CH2]CC=C + C=[C]O | 102.0
C-H: C=[C]CCC(=C)O + hydrogen atom, [H] | 107.6
C-O: C=[C]CCC=C + hydroxyl radical, [OH] | 109.5
C-H: [CH]=CCCC(=C)O + hydrogen atom, [H] | 110.9
C-H: [CH]=C(O)CCC=C + hydrogen atom, [H] | 113.4

## C=CCCC(O)=CC(=C)C

C-C: allyl radical, [CH2]C=C + [CH2]C(O)=CC(=C)C | 58.7
O-H: C=CCCC([O])=CC(=C)C + hydrogen atom, [H] | 76.6
C-H: C=C[CH]CC(O)=CC(=C)C + hydrogen atom, [H] | 85.7
C-H: C=CC[CH]C(O)=CC(=C)C + hydrogen atom, [H] | 86.9
C-H: [CH2]C(=C)C=C(O)CCC=C + hydrogen atom, [H] | 89.2
C-C: C=[C]C=C(O)CCC=C + methyl radical, [CH3] | 89.7
C-C: vinyl radical, [CH]=C + [CH2]CC(O)=CC(=C)C | 101.0
C-C: [CH2]CC=C + C=C(C)C=[C]O | 101.6
C-H: C=CCCC(O)=[C]C(=C)C + hydrogen atom, [H] | 105.3
C-H: C=[C]CCC(O)=CC(=C)C + hydrogen atom, [H] | 107.9
C-H: [CH]=C(C)C=C(O)CCC=C + hydrogen atom, [H] | 108.6
C-O: C=CCC[C]=CC(=C)C + hydroxyl radical, [OH] | 108.8
C-H: [CH]=CCCC(O)=CC(=C)C + hydrogen atom, [H] | 111.4
C-C: [CH]=C(O)CCC=C + C=[C]C | 114.5

## C=CCCC(O)=CC1CC1

C-C: allyl radical, [CH2]C=C + [CH2]C(O)=CC1CC1 | 62.6
O-H: C=CCCC([O])=CC1CC1 + hydrogen atom, [H] | 79.7
C-H: C=C[CH]CC(O)=CC1CC1 + hydrogen atom, [H] | 86.1
C-H: C=CC[CH]C(O)=CC1CC1 + hydrogen atom, [H] | 88.5
C-H: C=CCCC(O)=C[C]1CC1 + hydrogen atom, [H] | 94.0
C-C: vinyl radical, [CH]=C + [CH2]CC(O)=CC1CC1 | 101.3
C-C: [CH2]CC=C + O[C]=CC1CC1 | 104.1
C-H: C=[C]CCC(O)=CC1CC1 + hydrogen atom, [H] | 107.8
C-H: C=CCCC(O)=CC1[CH]C1 + hydrogen atom, [H] | 108.1
C-H: C=CCCC(O)=[C]C1CC1 + hydrogen atom, [H] | 110.0
C-O: C=CCC[C]=CC1CC1 + hydroxyl radical, [OH] | 111.0
C-H: [CH]=CCCC(O)=CC1CC1 + hydrogen atom, [H] | 111.3
C-C: [CH]=C(O)CCC=C + [CH]1CC1 | 113.1

## CC#CC=C(O)CC(C)=O

C-C: [CH2]C(O)=CC#CC + acetyl radical, C[C]=O | 67.1
C-H: CC#CC=C(O)[CH]C(C)=O + hydrogen atom, [H] | 73.9
O-H: CC#CC=C([O])CC(C)=O + hydrogen atom, [H] | 79.3
C-C: CC#CC=C(O)C[C]=O + methyl radical, [CH3] | 85.7
C-H: [CH2]C#CC=C(O)CC(C)=O + hydrogen atom, [H] | 87.7
C-H: [CH2]C(=O)CC(O)=CC#CC + hydrogen atom, [H] | 96.5
C-C: CC#CC=[C]O + [CH2]C(C)=O | 100.8
C-H: CC#C[C]=C(O)CC(C)=O + hydrogen atom, [H] | 105.7
C-O: CC#CC=[C]CC(C)=O + hydroxyl radical, [OH] | 114.3
C-C: methyl radical, [CH3] + [C]#CC=C(O)CC(C)=O | 114.7
C-C: [C]#CC + [CH]=C(O)CC(C)=O | 143.7

## CC#CC=C(O)COC(C)=O

C-O: [CH2]C(O)=CC#CC + CC([O])=O | 71.0
O-H: CC#CC=C([O])COC(C)=O + hydrogen atom, [H] | 81.4
C-H: CC#CC=C(O)[CH]OC(C)=O + hydrogen atom, [H] | 84.3
C-H: [CH2]C#CC=C(O)COC(C)=O + hydrogen atom, [H] | 86.6
C-C: CC#CC=C(O)CO[C]=O + methyl radical, [CH3] | 94.5
C-H: [CH2]C(=O)OCC(O)=CC#CC + hydrogen atom, [H] | 98.6
C-O: CC#CC=C(O)C[O] + acetyl radical, C[C]=O | 99.1
C-H: CC#C[C]=C(O)COC(C)=O + hydrogen atom, [H] | 104.6
C-C: CC#CC=[C]O + [CH2]OC(C)=O | 104.6
C-O: CC#CC=[C]COC(C)=O + hydroxyl radical, [OH] | 115.1
C-C: methyl radical, [CH3] + [C]#CC=C(O)COC(C)=O | 115.6
C-C: [C]#CC + [CH]=C(O)COC(C)=O | 142.5